**Computed conformers of COc1oncc1S(=O)(=O)c1cccc2c[nH]cc12 (isolated molecules, atoms numbered as in the SMILES, hydrogens last, from a machine-learned potential, ±0.1 kcal/mol)**

conformer: shape | ΔE (kcal/mol)
- 1: C1-O2-C3-O4 -1°; C6-C7-S8-O9 6°; C7-S8-C11-C12 -99° | 0.00
- 2: C1-O2-C3-O4 1°; C6-C7-S8-O9 -9°; C7-S8-C11-C12 98° | 0.02
- 3: C1-O2-C3-O4 3°; C6-C7-S8-O9 -28°; C7-S8-C11-C12 -102° | 0.28
- 4: C1-O2-C3-O4 2°; C6-C7-S8-O9 -154°; C7-S8-C11-C12 -97° | 0.28